Geometry, calculated (gas phase, Å, at the energy minimum):

20
C8H7NO3S
C 1.326 0.353 3.860
C 0.533 -0.339 -1.079
N -0.655 0.492 -3.552
H -1.510 -1.337 -3.037
H -1.177 -0.133 1.703
C -0.214 0.004 2.161
O 0.102 -0.094 -4.314
C -1.487 -0.329 -2.633
C -0.001 0.226 3.539
C 1.283 -0.213 0.043
C -0.921 -0.348 -1.208
H -0.794 0.287 4.267
O -1.725 -0.419 -0.300
S 2.320 0.202 2.490
H 2.352 -0.230 -0.145
H 1.760 0.525 4.830
H 1.082 -0.433 -2.006
C 0.963 -0.033 1.437
O -0.764 1.703 -3.453
H -2.475 0.116 -2.601

Structure: O=C(/C=C\c1cccs1)C[N+](=O)[O-]

27
C7H15O3PS
O -0.520 1.942 2.084
H -1.025 -0.799 -0.243
C 1.530 -1.475 -1.031
H 0.664 -1.084 2.317
C -0.201 -3.618 -1.134
H -0.349 -4.660 -1.404
H -2.485 3.486 0.935
H 0.728 -0.872 -1.454
H 1.520 2.791 1.000
H 2.288 1.397 0.207
H -0.277 -3.516 -0.053
H -1.870 3.525 -0.739
P -0.747 1.314 0.783
H 2.415 -1.872 0.933
H -1.591 -0.785 1.426
H 2.472 -1.080 -1.413
O -2.120 1.632 0.072
C 1.602 2.230 0.073
C 1.529 -1.465 0.461
H 1.949 2.872 -0.731
O 0.315 1.734 -0.322
S 1.445 -3.161 -1.700
H -3.538 2.999 -0.417
C -2.522 3.004 -0.040
C -0.777 -0.479 0.768
H -0.963 -3.014 -1.622
C 0.529 -1.045 1.244

Structure: COP(=O)(C/C=C\CSC)OC

17
C4H5N3O4S
C -0.322 -1.155 0.379
C 0.548 -1.114 1.440
H -1.718 2.194 -0.899
S -0.567 0.432 -1.950
H -0.058 2.657 -1.414
N 0.671 -1.952 2.597
N 1.386 -0.071 1.271
C 0.103 -0.064 -0.396
H -1.119 -1.849 0.188
O -0.114 -2.876 2.704
O 0.465 0.367 -2.934
O -1.774 -0.322 -2.100
C -0.967 2.126 -1.681
O 1.565 -1.660 3.385
H -1.361 2.488 -2.628
N 1.133 0.590 0.146
H 2.127 0.207 1.893

Structure: CS(=O)(=O)c1cc([N+](=O)[O-])[nH]n1

23
C9H7ClN4O2
H 0.578 2.141 -0.817
C -0.827 -1.853 0.579
C -0.691 -2.116 -0.754
H -0.423 -2.766 -3.144
N 0.453 2.320 2.586
C -0.599 -0.735 1.386
H 2.272 3.796 0.127
C 1.351 3.645 0.667
O -1.300 -3.002 1.167
C 1.142 2.320 1.300
H -1.759 -4.867 0.405
O 0.051 -0.041 -1.618
Cl 2.419 1.125 1.184
H -0.707 2.885 0.248
N -0.219 1.299 2.884
H 0.133 -1.257 -3.827
C -0.325 0.256 2.031
C 0.341 2.677 0.088
H 0.976 4.492 1.223
C -0.229 -1.207 -1.830
N -0.156 -1.804 -3.039
C -1.409 -3.881 0.157
N -1.071 -3.426 -1.002

Structure: NC(=O)c1ncoc1C#C/N=N\C1(Cl)CC1

30
C9H11N6O3P
P 0.578 0.548 3.635
H 1.178 -1.781 3.077
C -1.457 0.361 1.786
N 0.072 0.013 -1.371
C -0.775 -0.519 -5.889
C 1.729 1.921 3.314
H -3.150 -0.134 -2.388
N 2.355 -1.232 4.713
H 2.521 -0.683 2.712
C -0.978 -0.089 -2.145
N -0.673 -0.243 -3.496
C -1.571 0.208 0.413
C 1.716 -0.899 3.411
H 2.280 1.762 2.389
C -2.349 -0.043 -1.673
N -0.127 0.405 2.040
C -0.234 0.165 -0.059
O 2.525 -0.299 5.491
H -1.453 -0.916 -6.636
H 0.320 -0.236 -3.668
H -0.453 0.475 -6.195
C -1.511 -0.423 -4.576
H 0.105 -1.155 -5.812
O 2.679 -2.386 4.916
N 0.654 0.286 0.929
O -2.718 -0.479 -4.490
H 1.160 2.847 3.247
H 2.411 1.987 4.160
H -2.186 0.438 2.574
N -2.647 0.105 -0.409

Structure: CC(=O)Nc1cnc2cn([P@](C)C[N+](=O)[O-])nc2n1

16
C7H6BrNO
C 0.851 -0.173 -1.080
C -0.370 1.816 0.442
C 0.569 2.138 -0.528
H -1.442 0.233 1.388
O -0.160 -2.787 -0.800
N -0.955 -2.329 1.265
H -0.849 -1.739 2.069
C 1.184 1.156 -1.295
H 1.300 -0.960 -1.668
C -0.688 0.480 0.654
Br 1.012 3.949 -0.815
H -1.048 -3.316 1.425
H 1.907 1.431 -2.049
C -0.384 -1.975 0.076
H -0.850 2.596 1.014
C -0.076 -0.521 -0.099

Structure: NC(=O)c1ccc(Br)cc1